Conformers, calculated (gas phase, atoms numbered as in the SMILES, hydrogens last, ±0.1 kcal/mol)

**CO[C@H](Cl)CP(C)C**

conformer: shape, ΔE (kcal/mol)
- 1: C1-O2-C3-Cl4 -69°; O2-C3-C5-P6 -63°; C3-C5-P6-C7 -170°, 0.00
- 2: C1-O2-C3-Cl4 -68°; O2-C3-C5-P6 -173°; C3-C5-P6-C7 -99°, 1.01
- 3: C1-O2-C3-Cl4 -71°; O2-C3-C5-P6 -70°; C3-C5-P6-C7 -80°, 1.62
- 4: C1-O2-C3-Cl4 -67°; O2-C3-C5-P6 55°; C3-C5-P6-C7 171°, 1.71
- 5: C1-O2-C3-Cl4 -70°; O2-C3-C5-P6 -75°; C3-C5-P6-C7 50°, 1.88

**NC(=O)c1cnccc1C1CC1**

- 1: H13-N1-C2-O3 164°; N1-C2-C4-C5 -41°; C8-C9-C10-C11 -35°, 0.00
- 2: H13-N1-C2-O3 -164°; N1-C2-C4-C5 40°; C8-C9-C10-C11 -97°, 0.69
- 3: H13-N1-C2-O3 171°; N1-C2-C4-C5 148°; C8-C9-C10-C11 -82°, 1.23
- 4: H13-N1-C2-O3 -2°; N1-C2-C4-C5 -137°; C8-C9-C10-C11 -120°, 2.44

**C[Si](C)(C)C[Si](C)(C)c1cccnc1**

- 1: C1-Si2-C5-Si6 73°; Si2-C5-Si6-C7 -166°; C5-Si6-C9-C10 -72°, 0.00
- 2: C1-Si2-C5-Si6 -76°; Si2-C5-Si6-C7 49°; C5-Si6-C9-C10 123°, 0.22
- 3: C1-Si2-C5-Si6 -79°; Si2-C5-Si6-C7 171°; C5-Si6-C9-C10 -55°, 0.26
- 4: C1-Si2-C5-Si6 75°; Si2-C5-Si6-C7 -48°; C5-Si6-C9-C10 -10°, 0.80
- 5: C1-Si2-C5-Si6 46°; Si2-C5-Si6-C7 47°; C5-Si6-C9-C10 -169°, 0.80